Relaxed molecules: calculated positions (Å); atoms in the order of the SMILES, hydrogens last

C1: at (-0.112, 2.223, 0.037)
C2: at (-0.728, 1.252, -0.635)
C3: at (-1.281, 0.037, 0.001)
O4: at (-1.033, -0.151, 1.398)
C5: at (-0.444, -1.070, 0.487)
C6: at (1.061, -1.030, 0.410)
C7: at (1.534, -1.743, -0.776)
N8: at (1.873, -2.314, -1.722)
H9: at (0.010, 2.160, 1.109)
H10: at (0.267, 3.096, -0.472)
H11: at (-0.871, 1.324, -1.706)
H12: at (-2.290, -0.226, -0.301)
H13: at (-0.879, -2.063, 0.503)
H14: at (1.403, 0.002, 0.368)
H15: at (1.488, -1.496, 1.298)

SMILES: C=C[C@@H]1O[C@@H]1CC#N

---

O1: at (3.128, -2.623, 1.153)
P2: at (3.202, -1.236, 0.693)
O3: at (4.011, -0.268, 1.622)
O4: at (3.881, -1.035, -0.716)
O5: at (1.826, -0.474, 0.618)
C6: at (0.956, -0.566, -0.520)
C7: at (0.548, -2.012, -0.790)
O8: at (1.649, -2.809, -1.190)
C9: at (-0.258, 0.281, -0.254)
C10: at (-1.011, 0.735, -1.334)
C11: at (-2.173, 1.465, -1.126)
C12: at (-2.583, 1.744, 0.173)
C13: at (-3.812, 2.568, 0.416)
F14: at (-4.475, 2.160, 1.502)
F15: at (-3.511, 3.861, 0.608)
F16: at (-4.662, 2.516, -0.615)
C17: at (-1.833, 1.301, 1.256)
C18: at (-0.673, 0.568, 1.043)
H19: at (4.539, -0.762, 2.255)
H20: at (3.519, -1.678, -1.341)
H21: at (1.494, -0.182, -1.390)
H22: at (-0.176, -2.012, -1.604)
H23: at (0.068, -2.419, 0.102)
H24: at (2.033, -3.203, -0.393)
H25: at (-0.689, 0.522, -2.345)
H26: at (-2.758, 1.814, -1.965)
H27: at (-2.157, 1.523, 2.263)
H28: at (-0.085, 0.225, 1.880)

SMILES: O=P(O)(O)O[C@@H](CO)c1ccc(C(F)(F)F)cc1

---

O1: at (-0.290, -1.863, -0.111)
C2: at (0.497, -1.019, 0.262)
O3: at (1.607, -1.287, 0.959)
N4: at (0.284, 0.308, -0.012)
Si5: at (-1.215, 0.617, -0.902)
S6: at (1.379, 1.527, 0.447)
H7: at (1.618, -2.246, 1.062)
H8: at (-1.222, 2.076, -1.081)
H9: at (-1.191, -0.065, -2.203)
H10: at (-2.373, 0.192, -0.103)
H11: at (0.907, 1.759, 1.682)

SMILES: O=C(O)N([SiH3])S